**Geometry and vibrations, calculated (gas phase, Å, at the energy minimum)**

CS(=O)(=O)c1cnnc(CC(=O)c2occ3c2NCC3)n1, C12H12N4O4S:

Vibrational wavenumbers, cm⁻¹: 13, 20, 48, 50, 82, 103, 120, 123, 163, 164, 186, 199, 268, 270, 283, 288, 325, 333, 364, 377, 417, 449, 504, 529, 538, 542, 580, 615, 619, 644, 686, 698, 714, 756, 764, 791, 829, 844, 851, 897, 919, 936, 944, 954, 976, 986, 1007, 1017, 1048, 1068, 1082, 1086, 1136, 1152, 1175, 1184, 1202, 1216, 1232, 1239, 1286, 1300, 1322, 1346, 1354, 1358, 1380, 1388, 1426, 1451, 1457, 1460, 1477, 1487, 1496, 1526, 1564, 1575, 1611, 1680, 1719, 3027, 3060, 3066, 3083, 3117, 3126, 3154, 3171, 3190, 3224, 3275, 3490
Zero-point energy: 6.649 eV
Entropy at 298.15 K (vibrations below 60 cm^-1 counted as 60): 581.4 J/(mol K)
Rotational constants (GHz): 0.613, 0.157, 0.141

33
CS(=O)(=O)c1cnnc(CC(=O)c2occ3c2NCC3)n1
C -4.0663 1.7133 -1.7042
S -2.8482 2.1751 -2.8847
O -3.1920 1.6215 -4.1571
O -2.5491 3.5690 -2.7558
C -1.3901 1.3054 -2.3103
C -0.1243 1.8711 -2.4784
N 0.9566 1.2041 -2.1016
N 0.7992 0.0057 -1.5392
C -0.4288 -0.4866 -1.3730
C -0.5592 -1.7909 -0.6559
C -1.0197 -1.5352 0.7869
O -2.1997 -1.5820 1.0765
C 0.0322 -1.2311 1.7221
O -0.3151 -1.0198 3.0446
C 0.8263 -0.7890 3.7347
C 1.9028 -0.8332 2.9152
C 1.3993 -1.1143 1.6179
N 2.4124 -1.2094 0.6921
C 3.6099 -0.6006 1.3155
C 3.3967 -0.7459 2.8423
N -1.5617 0.1257 -1.7626
H -4.1680 0.6329 -1.7065
H -3.7725 2.0823 -0.7260
H -4.9814 2.1962 -2.0405
H 0.0182 2.8506 -2.9088
H 0.3963 -2.3121 -0.6747
H -1.3324 -2.3901 -1.1291
H 0.7012 -0.6089 4.7872
H 2.1918 -0.8824 -0.2418
H 4.5112 -1.1009 0.9719
H 3.6731 0.4574 1.0482
H 3.8288 0.0886 3.3884
H 3.8525 -1.6668 3.2068

CS(=O)(=O)c1cnnc(CN)n1, C5H8N4O2S:

Vibrational wavenumbers, cm⁻¹: 26, 34, 99, 119, 152, 194, 235, 254, 284, 309, 318, 362, 415, 459, 496, 540, 581, 666, 707, 778, 815, 866, 904, 930, 945, 977, 985, 1012, 1074, 1113, 1127, 1182, 1210, 1232, 1343, 1351, 1383, 1390, 1411, 1426, 1454, 1464, 1488, 1555, 1579, 1669, 3063, 3065, 3136, 3170, 3187, 3227, 3504, 3592
Zero-point energy: 4.021 eV
Entropy at 298.15 K (vibrations below 60 cm^-1 counted as 60): 450.6 J/(mol K)
Rotational constants (GHz): 1.472, 0.572, 0.464

20
CS(=O)(=O)c1cnnc(CN)n1
C -0.9881 1.5417 2.2050
S -1.2482 1.9864 0.5221
O -2.5391 1.5238 0.1194
O -0.8632 3.3502 0.3228
C -0.0330 0.9928 -0.3415
C 0.7552 1.5544 -1.3443
N 1.6176 0.8004 -2.0156
N 1.7147 -0.4913 -1.7037
C 0.9490 -0.9836 -0.7294
C 1.0675 -2.4495 -0.4126
N -0.1727 -3.1923 -0.5757
N 0.0530 -0.2775 -0.0166
H 0.0081 1.8529 2.5056
H -1.7466 2.0844 2.7650
H -1.1248 0.4696 2.3054
H 0.6968 2.6004 -1.6034
H 1.8368 -2.8766 -1.0502
H 1.3943 -2.5490 0.6229
H -0.4680 -3.1758 -1.5429
H -0.9094 -2.7615 -0.0321

CS(=O)(=O)c1cnnc(N)c1, C5H7N3O2S:

Vibrational wavenumbers, cm⁻¹: 36, 105, 150, 200, 210, 249, 287, 310, 358, 376, 426, 460, 497, 537, 542, 582, 632, 713, 755, 784, 904, 920, 929, 975, 980, 1031, 1076, 1120, 1152, 1191, 1236, 1315, 1354, 1387, 1433, 1459, 1461, 1470, 1582, 1626, 1657, 3061, 3167, 3178, 3203, 3211, 3584, 3705
Zero-point energy: 3.569 eV
Entropy at 298.15 K (vibrations below 60 cm^-1 counted as 60): 415.9 J/(mol K)
Rotational constants (GHz): 2.059, 0.657, 0.562

18
CS(=O)(=O)c1cnnc(N)c1
C 1.9568 1.3474 1.4021
S 1.5679 -0.3562 1.1553
O 0.9116 -0.8398 2.3326
O 2.7310 -1.0076 0.6368
C 0.3605 -0.3018 -0.1384
C 0.7462 -0.1361 -1.4731
N -0.1396 -0.0803 -2.4562
N -1.4387 -0.2015 -2.1890
C -1.8541 -0.3731 -0.9329
N -3.2118 -0.4427 -0.7524
C -0.9689 -0.4247 0.1594
H 1.0621 1.8735 1.7218
H 2.7135 1.3663 2.1835
H 2.3536 1.7589 0.4783
H 1.7857 -0.0654 -1.7581
H -3.7292 -0.6099 -1.5989
H -3.5387 -0.9457 0.0525
H -1.3080 -0.5613 1.1768

CS(=O)(=O)c1cnncc1C(=O)Cc1ccccc1, C13H12N2O3S:

Vibrational wavenumbers, cm⁻¹: 16, 43, 44, 72, 79, 98, 121, 134, 195, 207, 227, 240, 273, 313, 327, 338, 361, 410, 419, 444, 482, 510, 539, 555, 570, 624, 632, 703, 722, 730, 759, 772, 803, 809, 847, 864, 927, 937, 956, 972, 982, 991, 992, 1011, 1017, 1022, 1050, 1068, 1102, 1129, 1147, 1170, 1177, 1194, 1201, 1223, 1278, 1298, 1306, 1322, 1335, 1358, 1364, 1382, 1456, 1468, 1472, 1474, 1489, 1533, 1564, 1599, 1633, 1652, 1752, 3056, 3067, 3129, 3164, 3172, 3176, 3177, 3191, 3197, 3200, 3210, 3211
Zero-point energy: 6.338 eV
Entropy at 298.15 K (vibrations below 60 cm^-1 counted as 60): 552.0 J/(mol K)
Rotational constants (GHz): 0.678, 0.238, 0.207

31
CS(=O)(=O)c1cnncc1C(=O)Cc1ccccc1
C -3.3435 2.2438 -1.1558
S -3.1782 0.5006 -0.9695
O -3.1446 0.1935 0.4312
O -4.1122 -0.1464 -1.8385
C -1.5531 0.1629 -1.5994
C -1.4066 -0.3775 -2.8748
N -0.2243 -0.6885 -3.4009
N 0.8788 -0.4769 -2.6872
C 0.7910 0.0245 -1.4579
C -0.4170 0.3715 -0.8407
C -0.4432 0.9954 0.5350
O -0.5759 2.1953 0.6286
C -0.2419 0.0843 1.7202
C 1.1418 -0.5161 1.6824
C 2.2534 0.2956 1.9144
C 3.5380 -0.2235 1.8123
C 3.7247 -1.5615 1.4767
C 2.6222 -2.3769 1.2507
C 1.3363 -1.8548 1.3518
H -4.3224 2.4883 -0.7480
H -2.5518 2.7318 -0.5930
H -3.2986 2.4867 -2.2138
H -2.2722 -0.5798 -3.4894
H 1.7353 0.1564 -0.9478
H -1.0031 -0.6949 1.6804
H -0.3955 0.6855 2.6147
H 2.1080 1.3380 2.1692
H 4.3915 0.4142 1.9932
H 4.7235 -1.9653 1.3946
H 2.7610 -3.4170 0.9924
H 0.4788 -2.4893 1.1689

CS(=O)(=O)c1cnncc1C(=O)NCCOCO, C9H13N3O5S:

Vibrational wavenumbers, cm⁻¹: 28, 59, 73, 89, 97, 106, 116, 142, 148, 174, 196, 217, 239, 256, 275, 312, 339, 352, 366, 405, 420, 461, 496, 524, 542, 551, 578, 619, 646, 709, 736, 754, 791, 802, 822, 881, 899, 945, 974, 976, 984, 1004, 1016, 1065, 1079, 1088, 1120, 1159, 1165, 1166, 1183, 1201, 1271, 1285, 1311, 1313, 1338, 1348, 1362, 1369, 1403, 1418, 1423, 1441, 1453, 1456, 1466, 1475, 1504, 1527, 1564, 1575, 1602, 1725, 3019, 3041, 3062, 3081, 3103, 3114, 3155, 3164, 3188, 3209, 3218, 3600, 3764
Zero-point energy: 6.490 eV
Entropy at 298.15 K (vibrations below 60 cm^-1 counted as 60): 560.7 J/(mol K)
Rotational constants (GHz): 0.621, 0.311, 0.235

31
CS(=O)(=O)c1cnncc1C(=O)NCCOCO
C 0.4955 -1.4928 1.5909
S 1.8878 -0.7385 0.8277
O 3.0746 -1.2143 1.4647
O 1.7663 -0.8684 -0.6029
C 1.7318 0.9880 1.2344
C 2.8106 1.5599 1.9175
N 2.8594 2.8355 2.2816
N 1.8188 3.6262 2.0165
C 0.7596 3.1244 1.3971
C 0.6469 1.8002 0.9499
C -0.6671 1.4532 0.2943
O -1.7028 1.8165 0.8319
N -0.6130 0.8253 -0.8904
C -1.8266 0.4704 -1.5994
C -2.4876 -0.7777 -1.0281
O -1.6055 -1.8765 -0.8647
C -1.1217 -2.4336 -2.0593
O -0.0955 -1.6876 -2.6458
H 0.6224 -2.5616 1.4278
H -0.4178 -1.1569 1.1088
H 0.5217 -1.2626 2.6523
H 3.6683 0.9574 2.1779
H -0.0617 3.8085 1.2378
H 0.2602 0.4371 -1.2093
H -1.5633 0.3298 -2.6429
H -2.5305 1.2974 -1.5127
H -2.8696 -0.5604 -0.0328
H -3.3278 -1.0611 -1.6702
H -0.7824 -3.4339 -1.7926
H -1.9194 -2.4906 -2.8023
H 0.6685 -1.7132 -2.0579

CS(=O)(=O)c1cnncc1NS(=O)(=O)[C@@H]1CC[C@@H]2[C@@H](NO)C[C@@H]2N1, C12H19N5O5S2:

Vibrational wavenumbers, cm⁻¹: 22, 28, 41, 45, 61, 94, 106, 125, 129, 160, 166, 204, 209, 218, 220, 230, 248, 256, 272, 290, 303, 330, 344, 353, 362, 392, 420, 443, 450, 455, 516, 522, 529, 544, 576, 585, 595, 638, 641, 673, 712, 732, 755, 765, 792, 803, 818, 841, 852, 883, 906, 933, 938, 942, 956, 973, 974, 980, 982, 996, 1022, 1027, 1061, 1080, 1104, 1116, 1116, 1158, 1170, 1175, 1179, 1188, 1197, 1199, 1225, 1242, 1250, 1266, 1281, 1290, 1315, 1323, 1329, 1341, 1356, 1363, 1363, 1367, 1377, 1383, 1394, 1409, 1414, 1456, 1461, 1463, 1476, 1478, 1483, 1493, 1499, 1504, 1594, 1598, 2974, 2999, 3054, 3054, 3058, 3075, 3087, 3093, 3100, 3109, 3140, 3159, 3174, 3206, 3246, 3432, 3479, 3535, 3839
Zero-point energy: 9.219 eV
Entropy at 298.15 K (vibrations below 60 cm^-1 counted as 60): 650.3 J/(mol K)
Rotational constants (GHz): 0.259, 0.185, 0.145

43
CS(=O)(=O)c1cnncc1NS(=O)(=O)[C@@H]1CC[C@@H]2[C@@H](NO)C[C@@H]2N1
C 2.0436 -0.6650 3.7560
S 2.3202 -0.2530 2.0650
O 1.3770 0.7765 1.7075
O 3.7177 -0.0448 1.8588
C 1.8488 -1.7218 1.2100
C 2.8546 -2.5652 0.7380
N 2.6253 -3.7053 0.1024
N 1.3562 -4.0797 -0.0779
C 0.3523 -3.3236 0.3394
C 0.5207 -2.0828 0.9908
N -0.5123 -1.2709 1.4290
S -2.1377 -1.3917 1.1210
O -2.7657 -0.6849 2.1867
O -2.4445 -2.7583 0.8580
C -2.3914 -0.4132 -0.3617
C -1.5841 -0.9274 -1.5632
C -0.2966 -0.1318 -1.7731
C -0.6504 1.3365 -1.9746
C 0.1598 2.4303 -1.2278
N 1.1474 3.2383 -1.9080
O 0.6276 3.6147 -3.1971
C -1.1627 3.1112 -0.8409
C -1.8943 1.8018 -1.1816
N -2.0249 0.9432 -0.0112
H 1.0062 -0.9689 3.8786
H 2.2437 0.2422 4.3227
H 2.7281 -1.4588 4.0403
H 3.8913 -2.2907 0.8743
H -0.6333 -3.7181 0.1563
H -0.2448 -0.3092 1.6346
H -3.4658 -0.5608 -0.5410
H -1.3972 -1.9956 -1.4516
H -2.2090 -0.8198 -2.4510
H 0.3615 -0.2357 -0.9096
H 0.2389 -0.5364 -2.6318
H -0.7549 1.5979 -3.0264
H 0.6627 2.0122 -0.3550
H 1.9409 2.6481 -2.1359
H 0.7345 4.5677 -3.1903
H -1.4185 3.8909 -1.5552
H -1.2602 3.4847 0.1764
H -2.8306 1.8965 -1.7417
H -2.6803 1.3208 0.6607